One bond to hydrogen stretched or pressed: calculated positions (Å) and forces (eV/Å, ±0.009); atoms in the order of the SMILES, hydrogens last

molecule                               bond    relaxed length (Å)  length (Å)  force on H, away from its neighbour (eV/Å)  energy above the relaxed shape (eV)
CP(C)[C@@H]1CCOC1=O                    C1–H10  1.090               1.308       -3.956                                      0.528
C1O[C@@H]1[C@H]1CC[C@H]([C@H]2CO2)CC1  C5–H17  1.091               0.959       6.319                                       0.364

CP(C)[C@@H]1CCOC1=O

atom x y z Fx Fy Fz
C1 1.402 -1.271 0.116 3.304 -0.809 -0.305
P2 1.338 0.561 0.277 0.170 -0.035 -0.020
C3 1.898 1.015 -1.407 0.034 0.048 0.023
C4 -0.494 0.900 0.109 -0.003 -0.033 -0.011
C5 -1.282 0.621 1.387 -0.018 -0.007 -0.014
C6 -1.830 -0.784 1.141 -0.025 0.033 -0.011
O7 -1.897 -0.940 -0.285 0.003 -0.015 0.005
C8 -1.154 0.006 -0.913 -0.021 0.013 0.034
O9 -1.057 0.042 -2.107 0.004 -0.001 -0.029
H10 2.660 -1.606 -0.012 -3.809 0.998 0.386
H11 1.029 -1.750 1.020 0.185 -0.063 -0.016
H12 0.854 -1.643 -0.751 0.176 -0.070 -0.050
H13 1.314 0.523 -2.182 -0.012 -0.016 -0.019
H14 1.828 2.095 -1.536 -0.009 -0.016 0.003
H15 2.947 0.734 -1.500 -0.022 -0.003 0.006
H16 -0.564 1.934 -0.223 0.018 -0.002 -0.002
H17 -2.101 1.332 1.488 0.005 -0.007 0.004
H18 -0.673 0.669 2.288 0.001 0.008 0.003
H19 -2.832 -0.933 1.532 0.004 -0.003 0.004
H20 -1.175 -1.558 1.536 0.017 -0.021 0.008

C1O[C@@H]1[C@H]1CC[C@H]([C@H]2CO2)CC1

atom x y z Fx Fy Fz
C1 2.124 -3.053 -1.060 -0.010 0.022 0.016
O2 2.498 -1.796 -1.633 -0.004 -0.004 -0.002
C3 1.116 -2.171 -1.645 0.006 -0.021 -0.012
C4 0.167 -1.303 -0.859 0.014 0.106 -0.082
C5 0.619 -1.040 0.574 -0.339 5.182 -3.024
C6 -0.337 -0.096 1.299 0.016 0.085 -0.070
C7 -0.524 1.217 0.542 -0.009 -0.006 0.030
C8 -1.490 2.109 1.263 0.003 0.013 0.006
C9 -1.045 3.154 2.182 -0.005 -0.023 0.004
O10 -1.506 3.482 0.868 -0.001 0.020 -0.024
C11 -0.997 0.943 -0.882 0.026 -0.006 0.005
C12 -0.033 0.015 -1.610 -0.032 -0.010 -0.028
H13 2.234 -3.110 0.014 -0.004 0.001 0.012
H14 2.455 -3.922 -1.615 0.005 -0.006 -0.004
H15 0.762 -2.429 -2.641 -0.001 0.007 0.014
H16 -0.794 -1.830 -0.829 -0.008 -0.001 0.005
H17 0.676 -1.865 1.060 0.364 -5.444 3.188
H18 1.621 -0.604 0.551 0.003 0.099 -0.054
H19 0.028 0.103 2.309 -0.001 -0.005 -0.006
H20 -1.313 -0.582 1.403 -0.001 -0.008 0.004
H21 0.438 1.739 0.493 -0.009 -0.005 0.002
H22 -2.483 1.693 1.417 -0.006 -0.003 -0.002
H23 0.017 3.295 2.339 0.012 0.000 -0.002
H24 -1.693 3.480 2.985 -0.007 0.007 0.013
H25 -1.104 1.886 -1.419 -0.001 0.004 -0.003
H26 -1.989 0.480 -0.842 -0.015 -0.006 0.002
H27 0.940 0.504 -1.711 0.002 -0.008 0.000
H28 -0.393 -0.186 -2.622 0.004 0.007 0.011